# Computed bonds broken and formed (isolated molecules, 298.15 K, bond dissociation enthalpies in kJ/mol, ±2 kJ/mol)

N#CCC=NCCN + ClCl -> N#CC(Cl)C=NCCN + Cl
Broken: C-H in N#CCC=NCCN 356, Cl-Cl in ClCl 242
Formed: C-Cl in N#CC(Cl)C=NCCN 262, H-Cl in Cl 431
ΔH = 598 - 693 = -95 kJ/mol

CC(C)c1c[nH]c(O)n1 + C -> CC(C)C + Oc1ncc[nH]1
Broken: C-C in CC(C)c1c[nH]c(O)n1 453, C-H in C 438
Formed: C-C in CC(C)C 369, C-H in Oc1ncc[nH]1 494
ΔH = 891 - 863 = 28 kJ/mol

O=[N+]([O-])c1cccc(C2CCC2)c1 + [H][H] -> c1ccc(C2CCC2)cc1 + O=[NH+][O-]
Broken: C-N in O=[N+]([O-])c1cccc(C2CCC2)c1 310, H-H in [H][H] 435
Formed: C-H in c1ccc(C2CCC2)cc1 470, N-H in O=[NH+][O-] 294
ΔH = 745 - 764 = -19 kJ/mol